# Conformers, calculated (isolated molecules, atoms numbered as in the SMILES, hydrogens last, machine-learned potential, ±0.4 kJ/mol)

## CC[C@@H]1CCC[C@@](O)([C@@H](O)NCc2nnsn2)[C@@H]1N

conformer,shape,energy above the lowest (kJ/mol)
1,C1-C2-C3-C4 -177°; C6-C7-O8-H32 -88°; C6-C7-C9-O10 -167°; C7-C9-O10-H34 35°; C7-C9-N11-C12 -70°; C2 on C3 equatorial; O8 on C7 equatorial; C9 on C7 axial; N19 on C18 axial; hydrogen bond O8-H···N19 1.98 Å; hydrogen bond O10-H···O8 2.02 Å,0.00
2,C1-C2-C3-C4 -72°; C6-C7-O8-H32 -92°; C6-C7-C9-O10 -64°; C7-C9-O10-H34 -47°; C7-C9-N11-C12 174°; C2 on C3 equatorial; O8 on C7 equatorial; C9 on C7 axial; N19 on C18 axial; hydrogen bond O8-H···N19 1.93 Å; hydrogen bond O10-H···O8 2.07 Å,10.58
3,C1-C2-C3-C4 -177°; C6-C7-O8-H32 -90°; C6-C7-C9-O10 -72°; C7-C9-O10-H34 -40°; C7-C9-N11-C12 -95°; C2 on C3 equatorial; O8 on C7 equatorial; C9 on C7 axial; N19 on C18 axial; hydrogen bond O8-H···N19 1.93 Å; hydrogen bond O10-H···O8 1.97 Å,18.95
4,C1-C2-C3-C4 -172°; C6-C7-O8-H32 81°; C6-C7-C9-O10 169°; C7-C9-O10-H34 -7°; C7-C9-N11-C12 115°; hydrogen bond O8-H···N11 2.10 Å; hydrogen bond O10-H···N19 1.84 Å,20.98
5,C1-C2-C3-C4 -73°; C6-C7-O8-H32 -134°; C6-C7-C9-O10 173°; C7-C9-O10-H34 82°; C7-C9-N11-C12 154°; hydrogen bond O8-H···N19 1.88 Å,26.57

## CC[C@@H]1CCC[C@@](O)([C@@H](O)NCc2nnsn2)[C@H]1N

conformer,shape,energy above the lowest (kJ/mol)
1,C1-C2-C3-C4 -61°; C6-C7-O8-H32 -151°; C6-C7-C9-O10 160°; C7-C9-O10-H34 97°; C7-C9-N11-C12 134°; C2 on C3 equatorial; O8 on C7 equatorial; C9 on C7 axial; N19 on C18 equatorial; hydrogen bond O8-H···N19 2.07 Å; hydrogen bond N19-H···O10 2.15 Å,0.00
2,C1-C2-C3-C4 -75°; C6-C7-O8-H32 159°; C6-C7-C9-O10 62°; C7-C9-O10-H34 39°; C7-C9-N11-C12 -95°; C2 on C3 axial; O8 on C7 axial; C9 on C7 equatorial; N19 on C18 axial; hydrogen bond O8-H···N11 2.10 Å; hydrogen bond O10-H···N19 1.87 Å,7.82
3,C1-C2-C3-C4 70°; C6-C7-O8-H32 79°; C6-C7-C9-O10 -65°; C7-C9-O10-H34 82°; C7-C9-N11-C12 163°; C2 on C3 equatorial; O8 on C7 equatorial; C9 on C7 axial; N19 on C18 equatorial; hydrogen bond O8-H···O10 2.10 Å,16.76
4,C1-C2-C3-C4 -57°; C6-C7-O8-H32 -47°; C6-C7-C9-O10 -65°; C7-C9-O10-H34 -46°; C7-C9-N11-C12 168°; C2 on C3 equatorial; O8 on C7 equatorial; C9 on C7 axial; N19 on C18 equatorial; hydrogen bond O10-H···O8 2.07 Å,18.53
5,C1-C2-C3-C4 70°; C6-C7-O8-H32 144°; C6-C7-C9-O10 77°; C7-C9-O10-H34 62°; C7-C9-N11-C12 150°; hydrogen bond O8-H···N11 2.01 Å; hydrogen bond O10-H···N19 2.12 Å,24.39

## CC[C@@H]1CCC[C@@](O)([C@H](O)NCc2nnsn2)[C@H]1N

conformer,shape,energy above the lowest (kJ/mol)
1,C1-C2-C3-C4 -59°; C6-C7-O8-H32 -147°; C6-C7-C9-O10 -68°; C7-C9-O10-H34 -35°; C7-C9-N11-C12 79°; C2 on C3 equatorial; O8 on C7 equatorial; C9 on C7 axial; N19 on C18 equatorial; hydrogen bond O8-H···N19 2.09 Å; hydrogen bond O10-H···O8 2.07 Å; hydrogen bond N19-H···N11 2.28 Å,0.00
2,C1-C2-C3-C4 -64°; C6-C7-O8-H32 150°; C6-C7-C9-O10 -158°; C7-C9-O10-H34 -52°; C7-C9-N11-C12 -171°; C2 on C3 equatorial; O8 on C7 equatorial; C9 on C7 axial; N19 on C18 equatorial; hydrogen bond O8-H···O10 2.02 Å; hydrogen bond O10-H···N19 1.88 Å,5.93
3,C1-C2-C3-C4 69°; C6-C7-O8-H32 147°; C6-C7-C9-O10 -165°; C7-C9-O10-H34 -58°; C7-C9-N11-C12 -168°; C2 on C3 equatorial; O8 on C7 equatorial; C9 on C7 axial; N19 on C18 equatorial; hydrogen bond O8-H···O10 2.05 Å; hydrogen bond O10-H···N19 1.93 Å,8.92
4,C1-C2-C3-C4 -147°; C6-C7-O8-H32 -159°; C6-C7-C9-O10 67°; C7-C9-O10-H34 -83°; C7-C9-N11-C12 -160°; C2 on C3 equatorial; O8 on C7 equatorial; C9 on C7 axial; N19 on C18 equatorial; hydrogen bond O8-H···N19 2.19 Å,15.73
5,C1-C2-C3-C4 -61°; C6-C7-O8-H32 -163°; C6-C7-C9-O10 75°; C7-C9-O10-H34 -162°; C7-C9-N11-C12 -84°; C2 on C3 equatorial; O8 on C7 equatorial; C9 on C7 axial; N19 on C18 equatorial; hydrogen bond O8-H···N19 2.27 Å,15.95

## CC[C@@H]1CCC[C@](O)([C@@H](O)NCc2nnsn2)[C@@H]1N

conformer,shape,energy above the lowest (kJ/mol)
1,C1-C2-C3-C4 -78°; C6-C7-O8-H32 146°; C6-C7-C9-O10 63°; C7-C9-O10-H34 42°; C7-C9-N11-C12 177°; C2 on C3 axial; O8 on C7 equatorial; C9 on C7 axial; N19 on C18 equatorial; hydrogen bond O8-H···N19 2.10 Å; hydrogen bond O10-H···O8 2.12 Å; hydrogen bond N19-H···N11 2.26 Å,0.00
2,C1-C2-C3-C4 -179°; C6-C7-O8-H32 -171°; C6-C7-C9-O10 60°; C7-C9-O10-H34 42°; C7-C9-N11-C12 179°; C2 on C3 equatorial; O8 on C7 axial; C9 on C7 equatorial; N19 on C18 axial; hydrogen bond O10-H···O8 2.21 Å,2.91
3,C1-C2-C3-C4 -67°; C6-C7-O8-H32 -69°; C6-C7-C9-O10 -51°; C7-C9-O10-H34 -47°; C7-C9-N11-C12 -83°; C2 on C3 equatorial; O8 on C7 axial; C9 on C7 equatorial; N19 on C18 axial; hydrogen bond O8-H···N14 2.22 Å; hydrogen bond O10-H···N19 1.89 Å,4.25
4,C1-C2-C3-C4 -176°; C6-C7-O8-H32 -167°; C6-C7-C9-O10 66°; C7-C9-O10-H34 36°; C7-C9-N11-C12 -156°; C2 on C3 equatorial; O8 on C7 axial; C9 on C7 equatorial; N19 on C18 axial; hydrogen bond O10-H···O8 2.10 Å,4.32
5,C1-C2-C3-C4 -179°; C6-C7-O8-H32 -171°; C6-C7-C9-O10 57°; C7-C9-O10-H34 39°; C7-C9-N11-C12 95°; C2 on C3 equatorial; O8 on C7 axial; C9 on C7 equatorial; N19 on C18 axial; hydrogen bond O8-H···N11 2.22 Å; hydrogen bond O10-H···O8 2.21 Å,8.96

## CS(=O)(=O)CO[P@@](=O)(O)OP(=O)(O)O

conformer,shape,energy above the lowest (kJ/mol)
1,C1-S2-C5-O6 59°; S2-C5-O6-P7 119°; C5-O6-P7-O8 27°; O6-P7-O9-H20 75°; O6-P7-O10-P11 -67°; hydrogen bond O9-H···O12 1.74 Å; hydrogen bond O13-H···O3 1.67 Å,0.00
2,C1-S2-C5-O6 -64°; S2-C5-O6-P7 -91°; C5-O6-P7-O8 -32°; O6-P7-O9-H20 -54°; O6-P7-O10-P11 100°; hydrogen bond O9-H···O4 1.85 Å; hydrogen bond O14-H···O8 1.82 Å,17.56
3,C1-S2-C5-O6 -64°; S2-C5-O6-P7 -105°; C5-O6-P7-O8 -64°; O6-P7-O9-H20 9°; O6-P7-O10-P11 93°; hydrogen bond O9-H···O3 1.76 Å; hydrogen bond O13-H···O8 1.83 Å,19.80
4,C1-S2-C5-O6 54°; S2-C5-O6-P7 121°; C5-O6-P7-O8 34°; O6-P7-O9-H20 -93°; O6-P7-O10-P11 107°; hydrogen bond O13-H···O3 1.80 Å; hydrogen bond O14-H···O8 1.97 Å,21.97
5,C1-S2-C5-O6 -164°; S2-C5-O6-P7 88°; C5-O6-P7-O8 143°; O6-P7-O9-H20 40°; O6-P7-O10-P11 99°; hydrogen bond O9-H···O4 1.77 Å; hydrogen bond O13-H···O8 1.80 Å,30.88

## Br[C@H]1CC[C@H](C2CC2)CC1

conformer,shape,energy above the lowest (kJ/mol)
1,C4-C5-C6-C7 154°; Br1 on C2 equatorial; C6 on C5 equatorial,0.00
2,C4-C5-C6-C7 -47°; Br1 on C2 equatorial; C6 on C5 equatorial,7.20
3,C4-C5-C6-C7 155°,27.41
4,C4-C5-C6-C7 84°,28.12
5,C4-C5-C6-C7 81°,32.59